Bond dissociation enthalpies of C=CCNC(=O)NOC (calculated, isolated molecules, 298.15 K, ±0.5 kcal/mol):

bond	radicals formed	bond dissociation enthalpy (kcal/mol)
C-O	C=CCNC(=O)N[O] + methyl radical ([CH3])	54.0
N-O	C=CCNC([NH])=O + methoxy radical (C[O])	58.9
C-N	C=CCN[C]=O + CO[NH]	76.0
C-H	C=C[CH]NC(=O)NOC + hydrogen atom ([H])	79.3
C-N	allyl radical ([CH2]C=C) + CONC([NH])=O	80.5
N-H	C=CCNC(=O)[N]OC + hydrogen atom ([H])	86.5
C-C	vinyl radical ([CH]=C) + [CH2]NC(=O)NOC	94.2
C-N	C=CC[NH] + CON[C]=O	97.3
C-H	[CH2]ONC(=O)NCC=C + hydrogen atom ([H])	98.2
N-H	C=CC[N]C(=O)NOC + hydrogen atom ([H])	106.6
C-H	C=[C]CNC(=O)NOC + hydrogen atom ([H])	109.1
C-H	[CH]=CCNC(=O)NOC + hydrogen atom ([H])	111.0